# Calculated conformers of O[C@H](CO[C@@H]1C[C@H](Nc2ccnnc2)C1)[C@H]1CCOC1 (gas phase, atoms numbered as in the SMILES, hydrogens last, from a machine-learned potential, ±0.4 kJ/mol)

conformer,shape,ΔE (kJ/mol)
1,H21-O1-C2-C3 -46°; O1-C2-C3-O4 56°; C2-C3-O4-C5 -175°; C3-O4-C5-C6 -74°; C6-C7-N8-C9 68°; hydrogen bond O1-H···O4 2.20 Å,0.0
2,H21-O1-C2-C3 -49°; O1-C2-C3-O4 59°; C2-C3-O4-C5 -173°; C3-O4-C5-C6 177°; C6-C7-N8-C9 -174°,1.6
3,H21-O1-C2-C3 -49°; O1-C2-C3-O4 58°; C2-C3-O4-C5 -174°; C3-O4-C5-C6 177°; C6-C7-N8-C9 -176°,1.7
4,H21-O1-C2-C3 -48°; O1-C2-C3-O4 57°; C2-C3-O4-C5 -178°; C3-O4-C5-C6 174°; C6-C7-N8-C9 174°; hydrogen bond O1-H···O4 2.23 Å,3.0
5,H21-O1-C2-C3 50°; O1-C2-C3-O4 -60°; C2-C3-O4-C5 174°; C3-O4-C5-C6 -73°; C6-C7-N8-C9 172°,5.0